Geometry and vibrations, calculated (isolated molecules, Å, at the energy minimum)

**CS/C=C\C=N, C4H7NS**

Frequencies (harmonic, cm-1): 36, 125, 148, 168, 247, 381, 394, 652, 701, 738, 769, 850, 962, 980, 1001, 1054, 1100, 1186, 1280, 1351, 1368, 1429, 1479, 1492, 1604, 1671, 3051, 3059, 3143, 3155, 3163, 3194, 3472
Zero-point energy: 64.9 kcal/mol
Entropy at 298.15 K (vibrations below 60 cm^-1 counted as 60): 357.9 J/(mol K)
Rotational constants (GHz): 10.913, 1.262, 1.155

13
C4H7NS
H -1.4088 -0.8404 0.5671
H 0.5916 2.4432 -3.0943
C 0.6025 -1.4624 2.1849
C 0.1064 1.2962 -1.6723
H 1.3939 -1.4166 2.9283
C -0.6461 -0.1904 0.1560
H 0.7232 -2.3609 1.5861
H -0.3597 -1.4717 2.6916
H 1.0795 1.4047 -1.1886
C -0.8558 0.4236 -1.0206
S 0.7624 0.0149 1.1663
N -0.1945 1.8859 -2.7677
H -1.7945 0.2739 -1.5367

**O=C(O[C@@H]1CC[C@@H]2COCCC[C@H]2C1)c1ccccc1, C17H22O3**

Frequencies (harmonic, cm-1): 22, 27, 44, 64, 90, 106, 150, 185, 186, 231, 257, 276, 291, 318, 329, 385, 393, 411, 415, 442, 467, 471, 496, 508, 538, 624, 628, 682, 698, 711, 725, 780, 820, 823, 840, 848, 868, 875, 893, 904, 936, 940, 958, 959, 986, 1001, 1008, 1014, 1016, 1019, 1047, 1069, 1078, 1097, 1100, 1117, 1134, 1134, 1142, 1152, 1174, 1184, 1194, 1202, 1221, 1247, 1258, 1271, 1304, 1310, 1315, 1325, 1335, 1336, 1348, 1353, 1364, 1380, 1386, 1392, 1396, 1400, 1404, 1411, 1416, 1430, 1479, 1485, 1485, 1490, 1495, 1498, 1500, 1516, 1530, 1633, 1652, 1768, 2973, 2988, 3006, 3010, 3020, 3025, 3030, 3032, 3034, 3059, 3066, 3073, 3076, 3089, 3090, 3091, 3096, 3184, 3195, 3204, 3213, 3218
Zero-point energy: 229.3 kcal/mol
Entropy at 298.15 K (vibrations below 60 cm^-1 counted as 60): 552.2 J/(mol K)
Rotational constants (GHz): 0.554, 0.193, 0.174

42
C17H22O3
H -2.8547 -0.9053 1.2411
C 0.9083 2.3392 -4.8729
H -1.2521 -4.3591 1.4987
C -1.9988 -1.5627 1.4100
H -1.0532 -4.4804 -0.2526
C 0.6508 -2.8114 1.9406
O -0.8768 3.2385 -0.2688
C -0.7124 -0.7420 1.2895
H -3.0498 -3.1714 0.4197
H -2.1069 -1.9507 2.4287
H -1.0089 4.0158 -2.6275
H -1.2033 0.7989 2.7221
C -0.0014 3.2729 -4.3851
O 0.3065 -3.3125 0.6624
C 1.7196 -0.5098 1.7945
C -1.0267 -3.7891 0.5891
H 0.2159 -1.1357 3.1722
H 0.1478 2.5876 1.7528
C 0.3173 1.5604 1.4349
H 1.9658 -0.6385 0.7372
C -0.0600 2.4714 -0.7198
H 2.2208 0.7120 -4.3857
C -0.9313 0.7227 1.6644
C -0.3039 3.3036 -3.0307
H -1.9437 -2.2728 -0.6071
O 0.6241 1.5858 0.0189
H -0.4068 -0.7681 0.2388
C 0.4522 -1.3009 2.1118
H 0.0749 -3.3514 2.6991
H 2.5593 -0.9053 2.3695
C 1.5363 0.9694 2.1163
H 2.4187 1.5459 1.8370
H 1.6826 0.7681 -1.9684
H 1.3978 1.0884 3.1944
C 1.2170 1.4654 -2.6486
H -1.7546 1.1491 1.0901
C 0.3054 2.4010 -2.1607
H -0.4735 3.9735 -5.0591
C 1.5153 1.4368 -4.0056
H 1.7036 -3.0552 2.0949
C -2.0644 -2.6983 0.3918
H 1.1431 2.3142 -5.9277

**O=C(O[C@@H]1CC[C@H]2COCCC[C@H]2C1)c1ccccc1, C17H22O3**

Frequencies (harmonic, cm-1): 27, 32, 40, 74, 99, 121, 133, 164, 195, 210, 263, 278, 288, 302, 339, 349, 362, 394, 411, 434, 452, 460, 505, 544, 561, 625, 651, 677, 693, 700, 722, 752, 818, 821, 841, 860, 868, 868, 900, 903, 920, 953, 959, 972, 1000, 1002, 1014, 1016, 1022, 1039, 1048, 1051, 1068, 1091, 1098, 1101, 1118, 1143, 1147, 1160, 1173, 1174, 1194, 1210, 1243, 1253, 1264, 1276, 1299, 1307, 1312, 1320, 1330, 1336, 1342, 1348, 1352, 1361, 1382, 1385, 1396, 1402, 1408, 1414, 1420, 1427, 1485, 1485, 1492, 1495, 1503, 1508, 1511, 1518, 1530, 1633, 1652, 1768, 2989, 2995, 3002, 3010, 3028, 3030, 3034, 3036, 3043, 3067, 3070, 3074, 3082, 3085, 3094, 3095, 3100, 3184, 3195, 3205, 3214, 3222
Zero-point energy: 229.3 kcal/mol
Entropy at 298.15 K (vibrations below 60 cm^-1 counted as 60): 552.6 J/(mol K)
Rotational constants (GHz): 1.115, 0.135, 0.126

42
C17H22O3
H -1.2950 5.5413 5.1344
H 2.2513 -0.4218 -2.1931
C -0.0349 -3.8473 -3.0614
H -1.8931 -1.2664 -1.7233
C 1.9718 -1.6347 -0.4566
O 0.1933 1.0821 1.3821
C -0.0439 0.4194 -0.9372
H -3.3350 4.2628 4.5663
H 0.8847 4.8837 4.1736
C 1.8536 -2.3986 -2.8373
C -2.3031 2.8906 3.2844
H -1.0751 0.7722 -0.9587
O -2.0235 0.7143 1.5114
C -0.0064 4.3258 3.9239
C 0.1516 -0.7022 -1.9624
H -3.1797 2.3172 3.0205
H 0.0271 -0.2502 -2.9528
C -1.2336 4.6952 4.4646
C -1.0070 -2.6709 -3.0857
C 0.0771 3.2388 3.0625
H -2.0109 -3.0849 -3.1976
H 1.9968 -0.8071 1.5469
H -0.7945 -2.3908 -0.9545
H -0.8338 -2.0545 -3.9709
O 1.1979 -3.5818 -2.4196
H 2.4016 0.3507 0.2827
H 2.9220 -2.6224 -2.8371
C -1.0445 1.3504 1.8221
H -0.3617 -0.8136 0.8032
H 1.5689 -2.1371 -3.8623
H 1.3854 -2.5043 -0.1560
H 0.6055 1.2628 -1.1893
H 0.1443 -4.2013 -4.0831
H 1.0243 2.9439 2.6377
C -2.3820 3.9769 4.1447
C 0.3160 -0.0289 0.4666
H -0.4641 -4.6712 -2.4926
C -1.0739 2.5202 2.7418
C 1.5881 -1.2396 -1.8833
H 3.0179 -1.9467 -0.4383
C -0.9366 -1.7780 -1.8474
C 1.7532 -0.4942 0.5312